# Computed tautomers (gas phase, 298.15 K, ±0.02 eV)

tautomer A          tautomer B          ΔH (A to B) (eV)  ΔG (A to B) (eV)
[O-][N+](O)=CCCCCO  O=[N+]([O-])CCCCCO  -0.519            -0.504
N#Cc1ccc(CC=CO)cc1  N#Cc1ccc(CCC=O)cc1  -0.383            -0.377